# Geometry and vibrations (calculated, gas phase, Å, at the energy minimum)

## C=C(C)/C=C\C(=C)C(C)(C)C, C11H18

Vibrational wavenumbers, cm⁻¹: 32, 39, 76, 150, 198, 204, 228, 258, 276, 292, 315, 328, 343, 371, 382, 434, 452, 480, 526, 600, 668, 717, 736, 779, 810, 823, 890, 911, 931, 946, 952, 959, 960, 998, 1005, 1044, 1049, 1053, 1067, 1187, 1244, 1249, 1255, 1320, 1349, 1396, 1399, 1407, 1424, 1433, 1445, 1468, 1485, 1488, 1494, 1498, 1500, 1510, 1513, 1529, 1642, 1670, 1682, 3026, 3030, 3034, 3050, 3102, 3104, 3110, 3111, 3113, 3117, 3124, 3131, 3132, 3144, 3152, 3154, 3235, 3243
Zero-point energy: 681.8 kJ/mol
Entropy at 298.15 K (vibrations below 60 cm^-1 counted as 60): 461.8 J/(mol K)
Rotational constants (GHz): 2.057, 0.618, 0.592

29
C11H18
H -0.9902 2.8808 0.7318
H 3.5033 -0.2485 -1.0110
H -2.2611 0.4482 1.8923
C -0.4615 1.9507 0.5180
H -3.2823 -0.0426 0.5340
H -0.0178 1.5876 1.4449
H -3.1590 1.6614 0.9896
H 2.0113 0.5719 -0.5276
C -0.7051 -0.4051 -0.2667
H -1.1857 1.6284 -2.1164
C -0.6366 -1.0479 -1.4385
H 1.9357 -0.7802 -1.6323
H -1.0592 -0.6443 -2.3463
C 3.4227 -2.0121 0.8330
C 2.4553 -0.3958 -0.7575
H 0.3450 2.1731 -0.1817
C -2.6019 0.7284 0.8966
H 1.2484 -1.9944 2.1275
H -0.8599 -1.2117 1.7431
H 4.3724 -1.9280 0.3237
C 2.3446 -1.3279 0.4153
C 1.1057 -1.4738 1.1862
C -1.9804 1.4674 -1.3878
C -1.4301 0.9222 -0.0744
H -2.7168 0.7920 -1.8234
H 3.3709 -2.6700 1.6899
C -0.1455 -1.0417 0.9445
H -2.4693 2.4248 -1.2058
H -0.1528 -2.0128 -1.5010

## C=C(C)/C=C/C(=C)C=O, C8H10O

Vibrational wavenumbers, cm⁻¹: 45, 125, 128, 143, 198, 218, 225, 349, 372, 435, 469, 520, 548, 658, 693, 736, 858, 886, 904, 918, 942, 988, 1009, 1011, 1020, 1044, 1068, 1279, 1337, 1354, 1378, 1400, 1416, 1447, 1466, 1491, 1506, 1626, 1665, 1680, 1757, 2926, 3035, 3097, 3133, 3146, 3149, 3155, 3210, 3238, 3242
Zero-point energy: 410.6 kJ/mol
Entropy at 298.15 K (vibrations below 60 cm^-1 counted as 60): 403.6 J/(mol K)
Rotational constants (GHz): 2.954, 0.907, 0.697

19
C8H10O
H -0.1993 2.7717 2.7796
H 0.8140 -3.7489 -0.7726
H 0.2709 -2.9886 -2.7419
C -0.0209 -0.3320 -0.5845
C 0.0786 -1.9864 -2.3841
H 0.1177 2.5920 -0.6758
C 0.2349 -1.6781 -1.0823
H -0.7794 3.4348 0.5906
C -0.1691 1.4535 1.1231
H -1.5559 2.1617 -0.3555
H 0.4238 -0.6104 1.4482
H -0.3415 0.3728 -1.3435
H 0.3182 1.0304 3.1340
C 0.1037 0.0882 0.6888
C 0.6806 -2.8012 -0.2200
O 0.8947 -2.7511 0.9688
H -0.2407 -1.2489 -3.1068
C -0.6219 2.4691 0.1165
C -0.0084 1.7713 2.4173

## C=C(C)/C=C/C(=C)CC, C9H14

Vibrational wavenumbers, cm⁻¹: 58, 89, 116, 150, 214, 218, 231, 278, 318, 369, 446, 456, 517, 536, 591, 683, 737, 809, 812, 865, 880, 905, 910, 987, 990, 1009, 1033, 1043, 1068, 1099, 1113, 1282, 1291, 1305, 1330, 1351, 1405, 1415, 1419, 1443, 1454, 1488, 1490, 1506, 1508, 1518, 1640, 1672, 1683, 3025, 3037, 3043, 3056, 3099, 3119, 3121, 3133, 3145, 3154, 3158, 3166, 3236, 3247
Zero-point energy: 535.1 kJ/mol
Entropy at 298.15 K (vibrations below 60 cm^-1 counted as 60): 416.6 J/(mol K)
Rotational constants (GHz): 3.607, 0.718, 0.606

23
C9H14
C -1.5821 1.1829 2.9400
C 0.3202 -0.5901 -2.3864
H 1.6243 -0.6416 -0.0040
C 0.1912 0.1915 1.3844
C 0.6195 -0.2388 0.0554
H 1.8326 -2.0435 -1.9296
C -1.1949 0.7606 1.5325
H -1.1304 0.2346 -1.0133
H -2.5961 1.5788 2.9474
H -1.2862 1.6156 0.8572
C -0.5074 -0.4692 -3.4365
H -0.2053 -0.7697 -4.4296
H -0.9179 1.9585 3.3191
H -1.9092 0.0187 1.1658
H 2.0313 -0.3467 2.2594
C -0.1249 -0.1665 -1.0636
H 2.4548 -0.4273 -2.2226
H -1.5028 -0.0635 -3.3165
C 1.0443 0.0677 2.4138
H 0.7860 0.3704 3.4169
C 1.7030 -1.1501 -2.5415
H 1.8966 -1.4133 -3.5785
H -1.5468 0.3409 3.6303

## C=C(C)/C=C\C(=C)CC, C9H14

Vibrational wavenumbers, cm⁻¹: 40, 63, 91, 154, 191, 220, 240, 264, 312, 373, 435, 445, 493, 607, 688, 717, 745, 773, 794, 822, 872, 911, 925, 945, 996, 1003, 1028, 1045, 1066, 1083, 1101, 1245, 1263, 1304, 1347, 1357, 1408, 1412, 1433, 1446, 1467, 1487, 1489, 1500, 1506, 1515, 1645, 1682, 1686, 3026, 3038, 3049, 3081, 3116, 3117, 3118, 3122, 3131, 3139, 3143, 3148, 3231, 3235
Zero-point energy: 534.3 kJ/mol
Entropy at 298.15 K (vibrations below 60 cm^-1 counted as 60): 420.1 J/(mol K)
Rotational constants (GHz): 2.667, 0.938, 0.920

23
C9H14
H -0.1459 2.6040 0.4390
C 1.4462 0.0298 -1.3347
C 2.5140 -2.1039 -0.7081
C -0.6345 -0.9395 0.8430
C -0.6057 2.1701 1.3265
C -1.7995 1.2990 0.9429
C 1.5077 -1.2335 -0.5243
H 3.2763 -1.9302 -1.4545
C 0.5365 -1.5255 0.5348
H -0.9120 2.9850 1.9809
H 1.2616 0.8929 -0.6962
H 0.6431 0.0040 -2.0678
H 0.1526 1.5844 1.8457
H -1.5369 -0.9534 -1.6974
H -1.1116 -1.2830 1.7571
H -2.3992 0.6848 -1.6342
C -1.3996 0.0979 0.1274
C -1.7954 -0.0644 -1.1393
H -2.5290 1.8871 0.3857
H 0.8486 -2.3286 1.1942
H 2.5880 -3.0065 -0.1169
H 2.3891 0.1775 -1.8577
H -2.2945 0.9518 1.8540

## C=C(C)/C=C/C(=C)N, C7H11N

Vibrational wavenumbers, cm⁻¹: 66, 131, 138, 210, 217, 269, 335, 366, 450, 469, 525, 559, 591, 660, 723, 760, 818, 863, 877, 907, 927, 986, 995, 1010, 1045, 1068, 1151, 1278, 1326, 1351, 1404, 1416, 1444, 1456, 1490, 1506, 1635, 1652, 1679, 1694, 3036, 3098, 3133, 3146, 3159, 3160, 3184, 3237, 3256, 3547, 3648
Zero-point energy: 430.9 kJ/mol
Entropy at 298.15 K (vibrations below 60 cm^-1 counted as 60): 386.0 J/(mol K)
Rotational constants (GHz): 4.672, 1.005, 0.835

19
C7H11N
N 0.5239 1.4273 -2.2675
H 0.4422 -1.9347 1.7476
C -0.4626 -1.3990 2.0368
H -3.0131 -2.0490 1.3792
H -1.2592 0.1333 -1.0140
C -0.6360 -0.1388 -0.1696
H -3.0899 -1.1174 -0.2174
H 0.0941 0.5928 -2.6351
C 1.2426 1.2069 -1.0868
C 0.6148 0.3488 -0.0878
C -1.2586 -0.9996 0.8297
H 2.9072 2.4375 -1.5553
H 1.0695 1.8868 -2.9789
H -1.0502 -2.0414 2.6881
H 2.8960 1.6687 0.1304
C -2.5235 -1.4134 0.6551
H -0.1528 -0.5219 2.6060
H 1.2326 0.1136 0.7692
C 2.4229 1.7996 -0.8297

## C=C(C)/C=C\C(=C)N, C7H11N

Vibrational wavenumbers, cm⁻¹: 35, 79, 176, 198, 230, 282, 358, 382, 442, 445, 488, 615, 650, 687, 722, 759, 786, 808, 819, 915, 927, 984, 988, 1005, 1031, 1072, 1152, 1248, 1282, 1386, 1411, 1438, 1442, 1475, 1487, 1500, 1637, 1663, 1683, 1695, 3033, 3098, 3127, 3129, 3140, 3160, 3173, 3232, 3259, 3558, 3666
Zero-point energy: 430.4 kJ/mol
Entropy at 298.15 K (vibrations below 60 cm^-1 counted as 60): 386.8 J/(mol K)
Rotational constants (GHz): 4.034, 1.222, 1.107

19
C7H11N
C 1.4590 2.1637 0.3571
C 1.1717 -0.1957 -0.4867
H 1.4523 2.7701 1.2603
C 1.0849 0.7403 0.6523
C -1.2144 -1.0597 -0.7571
H -2.7457 -0.3043 0.3214
C 0.2215 -0.9699 -1.0374
C 0.7709 0.3250 1.8853
N -1.8132 -0.0731 0.0220
H 2.1568 -0.2488 -0.9412
H -2.9858 -2.1507 -1.1767
H 2.4549 2.2096 -0.0863
H 0.5367 -1.6239 -1.8406
H -1.2450 0.2809 0.7728
H 0.5467 -0.7140 2.0844
C -1.9251 -2.0382 -1.3509
H 0.7529 1.0161 2.7175
H -1.4455 -2.7236 -2.0308
H 0.7664 2.5960 -0.3655